Reaction energies (computed, gas phase, 298.15 K, from a machine-learned potential, ±0.6 kcal/mol)

reaction,type,heat of reaction (kcal/mol),ΔG (kcal/mol)
C#CCC1COC(=O)C1 + methane (C) = acetylene (C#C) + CCC1COC(=O)C1,exchange of groups with methane,6.9,6.9
C#CCC1COC(=O)C1 + chlorine (ClCl) = C#CCC1CC(=O)OC1Cl + hydrogen chloride (Cl),chlorination of a saturated carbon,-31.4,-30.9
C#CCC1COC(=O)C1 + methane (C) = propyne (C#CC) + CC1COC(=O)C1,exchange of groups with methane,1.9,0.6
C#CCC1COC(=O)C1 + hydrogen ([H][H]) = C=CCC1COC(=O)C1,hydrogenation of the C#C bond to C=C,-40.2,-31.4
N#CC1CC(=O)N(Br)C1 + methane (C) = hydrogen cyanide (C#N) + CC1CC(=O)N(Br)C1,exchange of groups with methane,5.6,5.3
N#CC1CC(=O)N(Br)C1 + chlorine (ClCl) = N#CC1CC(=O)N(Br)C1Cl + hydrogen chloride (Cl),chlorination of a saturated carbon,-29.9,-29.3
N#CC1CC(=O)N(Br)C1 + chlorine (ClCl) = N#CC1(Cl)CC(=O)N(Br)C1 + hydrogen chloride (Cl),chlorination of a saturated carbon,-23.9,-23.2
N#CC1CC(=O)N(Br)C1 + water (O) = NC(=O)C1CC(=O)N(Br)C1,addition of water to the C≡N bond,-19.6,-8.5